**Computed vibrations (gas phase, harmonic)**

O=C(Cn1ccnc1)[C@@H]1C[C@@H]2CCCS[C@H]2C1, C13H18N2OS

Vibrational wavenumbers, cm⁻¹: 21, 23, 48, 59, 82, 103, 150, 188, 210, 268, 302, 322, 326, 334, 358, 409, 418, 468, 538, 552, 577, 636, 666, 673, 688, 732, 741, 790, 796, 830, 842, 878, 882, 886, 914, 919, 935, 954, 971, 979, 1040, 1049, 1051, 1077, 1090, 1096, 1097, 1135, 1138, 1147, 1157, 1177, 1200, 1215, 1222, 1264, 1266, 1277, 1290, 1298, 1317, 1321, 1327, 1343, 1343, 1348, 1375, 1383, 1387, 1398, 1408, 1428, 1467, 1470, 1484, 1490, 1494, 1500, 1542, 1544, 1770, 3003, 3008, 3014, 3026, 3032, 3036, 3059, 3062, 3068, 3078, 3081, 3106, 3108, 3125, 3131, 3247, 3257, 3277
Zero-point energy: 8.097 eV
Entropy at 298.15 K (vibrations below 60 cm^-1 counted as 60): 524.0 J/(mol K)
Rotational constants (GHz): 0.933, 0.213, 0.198

O=C(Cn1ccnc1)[C@@H]1CCOc2ccccc2CS1, C15H16N2O2S

Vibrational wavenumbers, cm⁻¹: 18, 40, 52, 74, 83, 92, 116, 127, 180, 220, 228, 231, 252, 311, 322, 336, 370, 411, 431, 473, 490, 522, 550, 586, 595, 620, 641, 671, 672, 702, 739, 754, 771, 783, 796, 831, 833, 844, 877, 881, 890, 901, 914, 941, 963, 973, 997, 1050, 1054, 1061, 1087, 1096, 1112, 1122, 1135, 1157, 1172, 1187, 1205, 1216, 1225, 1259, 1263, 1270, 1283, 1293, 1308, 1317, 1333, 1342, 1352, 1390, 1400, 1420, 1425, 1447, 1462, 1483, 1489, 1512, 1531, 1542, 1544, 1628, 1650, 1764, 3041, 3050, 3064, 3075, 3092, 3098, 3112, 3120, 3130, 3174, 3188, 3199, 3210, 3254, 3256, 3274
Zero-point energy: 7.875 eV
Entropy at 298.15 K (vibrations below 60 cm^-1 counted as 60): 559.3 J/(mol K)
Rotational constants (GHz): 0.536, 0.231, 0.191